## Computed conformers (isolated molecules, atoms numbered as in the SMILES, hydrogens last, from a machine-learned potential, ±0.4 kJ/mol)

### C=CCCOCOCc1ccccc1

conformer,shape,ΔE (kJ/mol)
1,C1-C2-C3-C4 3°; C2-C3-C4-O5 -180°; C3-C4-O5-C6 165°; C4-O5-C6-O7 -69°; O5-C6-O7-C8 -63°,0.00
2,C1-C2-C3-C4 129°; C2-C3-C4-O5 -61°; C3-C4-O5-C6 -85°; C4-O5-C6-O7 76°; O5-C6-O7-C8 69°,2.00
3,C1-C2-C3-C4 -5°; C2-C3-C4-O5 -73°; C3-C4-O5-C6 178°; C4-O5-C6-O7 -73°; O5-C6-O7-C8 -71°,3.76
4,C1-C2-C3-C4 -117°; C2-C3-C4-O5 -179°; C3-C4-O5-C6 179°; C4-O5-C6-O7 -69°; O5-C6-O7-C8 -68°,4.00
5,C1-C2-C3-C4 1°; C2-C3-C4-O5 -179°; C3-C4-O5-C6 -179°; C4-O5-C6-O7 68°; O5-C6-O7-C8 66°,5.83

### C=CCCOCOCc1ccncc1

conformer,shape,ΔE (kJ/mol)
1,C1-C2-C3-C4 -130°; C2-C3-C4-O5 60°; C3-C4-O5-C6 80°; C4-O5-C6-O7 -80°; O5-C6-O7-C8 -68°,0.00
2,C1-C2-C3-C4 121°; C2-C3-C4-O5 65°; C3-C4-O5-C6 -174°; C4-O5-C6-O7 -65°; O5-C6-O7-C8 -66°,0.75
3,C1-C2-C3-C4 116°; C2-C3-C4-O5 172°; C3-C4-O5-C6 96°; C4-O5-C6-O7 -68°; O5-C6-O7-C8 -66°,3.23
4,C1-C2-C3-C4 -6°; C2-C3-C4-O5 -74°; C3-C4-O5-C6 173°; C4-O5-C6-O7 -75°; O5-C6-O7-C8 -70°,3.56
5,C1-C2-C3-C4 116°; C2-C3-C4-O5 -180°; C3-C4-O5-C6 -82°; C4-O5-C6-O7 -66°; O5-C6-O7-C8 -63°,5.31

### C=CCOCOCC(F)(F)F

conformer,shape,ΔE (kJ/mol)
1,C1-C2-C3-O4 0°; C2-C3-O4-C5 -177°; C3-O4-C5-O6 68°; O4-C5-O6-C7 63°; C5-O6-C7-C8 -176°,0.00
2,C1-C2-C3-O4 6°; C2-C3-O4-C5 84°; C3-O4-C5-O6 72°; O4-C5-O6-C7 65°; C5-O6-C7-C8 -177°,1.06
3,C1-C2-C3-O4 123°; C2-C3-O4-C5 179°; C3-O4-C5-O6 -69°; O4-C5-O6-C7 -65°; C5-O6-C7-C8 180°,1.73
4,C1-C2-C3-O4 5°; C2-C3-O4-C5 87°; C3-O4-C5-O6 73°; O4-C5-O6-C7 63°; C5-O6-C7-C8 -129°,1.94
5,C1-C2-C3-O4 4°; C2-C3-O4-C5 -176°; C3-O4-C5-O6 69°; O4-C5-O6-C7 80°; C5-O6-C7-C8 -83°,7.61

### C=CCOCOCC=O

conformer,shape,ΔE (kJ/mol)
1,C1-C2-C3-O4 -6°; C2-C3-O4-C5 -85°; C3-O4-C5-O6 -77°; O4-C5-O6-C7 -64°; C5-O6-C7-C8 80°,0.00
2,C1-C2-C3-O4 0°; C2-C3-O4-C5 178°; C3-O4-C5-O6 68°; O4-C5-O6-C7 64°; C5-O6-C7-C8 173°,0.46
3,C1-C2-C3-O4 1°; C2-C3-O4-C5 180°; C3-O4-C5-O6 69°; O4-C5-O6-C7 67°; C5-O6-C7-C8 76°,0.52
4,C1-C2-C3-O4 0°; C2-C3-O4-C5 -178°; C3-O4-C5-O6 74°; O4-C5-O6-C7 62°; C5-O6-C7-C8 -98°,1.72